Computed reaction enthalpies from bond strengths (gas phase, 298.15 K, bond dissociation enthalpies in kcal/mol, from a machine-learned potential, ±0.5 kcal/mol)

COCC1CC1CN + hydrogen, [H][H] -> methanol, CO + CC1CC1CN: ΔH -15.6 kcal/mol
  broken: O-C in COCC1CC1CN 83.3, H-H in hydrogen, [H][H] 104.1
  formed: O-H in methanol, CO 104.7, C-H in CC1CC1CN 98.3

OCc1ccc2ccccc2c1 + water, O -> hydrogen peroxide, OO + Cc1ccc2ccccc2c1: ΔH 60.4 kcal/mol
  broken: O-C in OCc1ccc2ccccc2c1 80.7, O-H in water, O 118.6
  formed: O-O in hydrogen peroxide, OO 50.1, C-H in Cc1ccc2ccccc2c1 88.8